**Reaction enthalpies from bond strengths (computed, isolated molecules, 298.15 K, bond dissociation enthalpies in kcal/mol, from a machine-learned potential, ±0.5 kcal/mol)**

CN(C)CC(C)(C)CO + hydrogen sulfide, S -> OCS + CC(C)CN(C)C; broken C-C in CN(C)CC(C)(C)CO 84.9, S-H in hydrogen sulfide, S 90.9; formed C-S in OCS 72.8, C-H in CC(C)CN(C)C 96.3; ΔH 175.8 - 169.1 = 6.7 kcal/mol

CN(C)CC(C)(C)N + chloromethane, CCl -> ethane, CC + CN(C)CC(C)(N)Cl; broken C-C in CN(C)CC(C)(C)N 79.3, C-Cl in chloromethane, CCl 83.6; formed C-C in ethane, CC 90.0, C-Cl in CN(C)CC(C)(N)Cl 80.6; ΔH 162.9 - 170.6 = -7.7 kcal/mol

COC(=O)C(C)(C)C + hydrogen peroxide, OO -> water, O + COC(=O)C(C)(C)CO; broken H-C in COC(=O)C(C)(C)C 102.3, O-O in hydrogen peroxide, OO 50.1; formed H-O in water, O 118.6, C-O in COC(=O)C(C)(C)CO 97.3; ΔH 152.4 - 215.9 = -63.5 kcal/mol

COC(=O)C(C)(C)CC#N + chlorine, ClCl -> COC(=O)C(C)(Cl)CC#N + chloromethane, CCl; broken C-C in COC(=O)C(C)(C)CC#N 82.7, Cl-Cl in chlorine, ClCl 57.8; formed C-Cl in COC(=O)C(C)(Cl)CC#N 73.9, C-Cl in chloromethane, CCl 83.6; ΔH 140.5 - 157.5 = -17.0 kcal/mol

COC(=O)C(C)(C)CCN + ammonia, N -> NCCN + COC(=O)C(C)C; broken C-C in COC(=O)C(C)(C)CCN 80.6, N-H in ammonia, N 107.2; formed C-N in NCCN 86.7, C-H in COC(=O)C(C)C 90.2; ΔH 187.8 - 176.9 = 10.9 kcal/mol

COC(=O)C(C)(C)CCl + hydrogen sulfide, S -> methanethiol, CS + COC(=O)C(C)CCl; broken C-C in COC(=O)C(C)(C)CCl 81.3, S-H in hydrogen sulfide, S 90.9; formed C-S in methanethiol, CS 74.4, C-H in COC(=O)C(C)CCl 91.1; ΔH 172.2 - 165.5 = 6.7 kcal/mol